Bond lengths and angles, computed (isolated molecules, atoms numbered as in the SMILES, hydrogens last)

**CC(C)c1cc2c(CCCc3cnc(N)nn3)cccc2cn1**

| bond | length (Å) |
| --- | --- |
| C1-C2 | 1.526 |
| C2-C3 | 1.528 |
| C2-C4 | 1.506 |
| C4:C5 | 1.373 |
| C5:C6 | 1.414 |
| C6:C7 | 1.428 |
| C7-C8 | 1.506 |
| C8-C9 | 1.537 |
| C9-C10 | 1.531 |
| C10-C11 | 1.504 |
| C11:C12 | 1.400 |
| C12:N13 | 1.317 |
| N13:C14 | 1.345 |
| C14-N15 | 1.361 |
| C14:N16 | 1.337 |
| N16:N17 | 1.327 |
| C7:C18 | 1.377 |
| C18:C19 | 1.413 |
| C19:C20 | 1.369 |
| C20:C21 | 1.414 |
| C21:C22 | 1.417 |
| C22:N23 | 1.310 |
| N23:C4 | 1.364 |
| C21:C6 | 1.414 |
| N17:C11 | 1.329 |

| angle | value (degrees) |
| --- | --- |
| C1-C2-C3 | 110.9 |
| C1-C2-C4 | 110.9 |
| C3-C2-C4 | 109.9 |
| C2-C4-C5 | 121.9 |
| C2-C4-N23 | 115.6 |
| C5-C4-N23 | 122.5 |
| C4-C5-C6 | 120.5 |
| C5-C6-C7 | 123.9 |
| C5-C6-C21 | 116.8 |
| C7-C6-C21 | 119.3 |
| C6-C7-C8 | 121.7 |
| C6-C7-C18 | 118.3 |
| C8-C7-C18 | 120.0 |
| C7-C8-C9 | 115.0 |

**CNc1cc(S)cc2ccccc12**

| bond | length (Å) |
| --- | --- |
| C1-N2 | 1.447 |
| N2-C3 | 1.385 |
| C3:C4 | 1.378 |
| C4:C5 | 1.415 |
| C5-S6 | 1.763 |
| C5:C7 | 1.369 |
| C7:C8 | 1.418 |
| C8:C9 | 1.416 |
| C9:C10 | 1.372 |
| C10:C11 | 1.408 |
| C11:C12 | 1.374 |
| C12:C13 | 1.414 |
| C13:C3 | 1.436 |
| C13:C8 | 1.417 |

| angle | value (degrees) |
| --- | --- |
| C1-N2-C3 | 119.6 |
| N2-C3-C4 | 121.6 |
| N2-C3-C13 | 118.9 |
| C4-C3-C13 | 119.4 |
| C3-C4-C5 | 120.9 |
| C4-C5-S6 | 115.7 |
| C4-C5-C7 | 120.9 |
| S6-C5-C7 | 123.4 |
| C5-C7-C8 | 119.6 |
| C7-C8-C9 | 120.7 |
| C7-C8-C13 | 120.4 |
| C9-C8-C13 | 118.9 |
| C8-C9-C10 | 121.1 |
| C9-C10-C11 | 120.0 |

**CC(C)c1cncc(Cl)c1**

| bond | length (Å) |
| --- | --- |
| C1-C2 | 1.527 |
| C2-C3 | 1.527 |
| C2-C4 | 1.508 |
| C4:C5 | 1.393 |
| C5:N6 | 1.335 |
| N6:C7 | 1.330 |
| C7:C8 | 1.391 |
| C8-Cl9 | 1.729 |
| C8:C10 | 1.384 |
| C10:C4 | 1.393 |

| angle | value (degrees) |
| --- | --- |
| C1-C2-C3 | 110.9 |
| C1-C2-C4 | 111.4 |
| C3-C2-C4 | 111.3 |
| C2-C4-C5 | 120.8 |
| C2-C4-C10 | 121.9 |
| C5-C4-C10 | 117.2 |
| C4-C5-N6 | 124.6 |
| C5-N6-C7 | 117.7 |
| N6-C7-C8 | 122.1 |
| C7-C8-Cl9 | 119.5 |
| C7-C8-C10 | 120.1 |
| Cl9-C8-C10 | 120.4 |
| C8-C10-C4 | 118.4 |